# Calculated bond dissociation enthalpy by substituent (gas phase, 298.15 K, machine-learned potential, ±0.4 kcal/mol)

substituent: molecule | product | bond dissociation enthalpy (kcal/mol)
- allyl: C=CCCC(F)CN | C=CCCC(F)[CH]N + [H] | 91.7
- H: CC(F)CN | CC(F)[CH]N + [H] | 91.7
- 4-methylphenyl: Cc1ccc(CC(F)CN)cc1 | Cc1ccc(CC(F)[CH]N)cc1 + [H] | 91.8
- difluoromethyl: NCC(F)CC(F)F | N[CH]C(F)CC(F)F + [H] | 92.0
- ethynyl: C#CCC(F)CN | C#CCC(F)[CH]N + [H] | 92.4

- 2-furyl: O=C(O)C(CBr)c1ccco1 | O=C(O)[CH]c1ccco1 + [CH2]Br | 67.1
- 4-methoxyphenyl: COc1ccc(C(CBr)C(=O)O)cc1 | COc1ccc([CH]C(=O)O)cc1 + [CH2]Br | 71.7
- propynyl: CC#CC(CBr)C(=O)O | CC#C[CH]C(=O)O + [CH2]Br | 72.4
- isopropyl: CC(C)C(CBr)C(=O)O | CC(C)[CH]C(=O)O + [CH2]Br | 81.6
- trimethylsilyl: C[Si](C)(C)C(CBr)C(=O)O | C[Si](C)(C)[CH]C(=O)O + [CH2]Br | 84.1